Isomers, computed (gas phase, 298.15 K)

C12H13ClOS (±0.011 eV)

isomer,ΔH relative to the lowest isomer listed (eV)
C=CO[C@H](/C=C/SC)c1ccc(Cl)cc1,0.041
C=CO[C@H](/C=C\SC)c1ccc(Cl)cc1,0.000

C12H17N3OS (±0.012 eV)

isomer,ΔH relative to the lowest isomer listed (eV)
OCc1cc(N[C@H]2C[C@H]3SCC[C@@H]3N2)ccn1,0.499
OCc1cc(N[C@H]2C[C@@H]3SCC[C@H]3N2)ccn1,0.470
OCc1cc(N[C@H]2C[C@@H]3SCC[C@@H]3N2)ccn1,0.080
OCc1cc(N[C@H]2C[C@H]3SCC[C@H]3N2)ccn1,0.000

C6H10O4 (±0.02 eV)

isomer,ΔH relative to the lowest isomer listed (eV)
O=C(O)C[C@H](O)/C=C\CO,0.701
C=C(C)COC(=O)OCO,0.667
CC(=O)OC(=O)CCCO,0.000

C12H10N6O (±0.04 eV)

isomer,ΔH relative to the lowest isomer listed (eV)
Cc1ncc2cnncc2c1C(=O)Cn1cnnc1,1.946
O=C(Nc1ccccc1)Nc1n[nH]c2cnncc12,0.578
O=C(Nc1cccnc1)Nc1ccc2n[nH]nc2c1,0.190
O=C(Nc1ccc2cccnc2c1)Nc1cnn[nH]1,0.000

C10H9N (±0.02 eV)

isomer,ΔH relative to the lowest isomer listed (eV)
C=C[C@H]1C=C1c1ccncc1,3.480
C#Cc1cccnc1C(=C)C,2.679
C=CC=C=Cc1ccncc1,2.605
N#Cc1cccc(C2CC2)c1,1.396
C=Cc1cccc2cc[nH]c12,0.785
Nc1cccc2ccccc12,0.000

C12H18FNO2 (±0.011 eV)

isomer,ΔH relative to the lowest isomer listed (eV)
CCO[C@H]1CCN[C@@H]1CCc1ccc(F)o1,0.015
CCO[C@H]1CCN[C@H]1CCc1ccc(F)o1,0.000